Calculated reaction thermochemistry (gas phase, 298.15 K, from a machine-learned potential, ±2 kJ/mol):

reaction: reaction enthalpy (kJ/mol)
CC(=O)NO + CC(F)(F)F -> O=C(CC(F)(F)F)NO + methane (C): 13
O=C(NO)C(Cl)C(F)(F)F + hydrogen chloride (Cl) -> O=C(CC(F)(F)F)NO + chlorine (ClCl): 92
CCCC(C)O + fluoroform (FC(F)F) -> CC(O)CCC(F)(F)F + methane (C): -46
CC=CCC(F)(F)F + water (O) -> CC(O)CCC(F)(F)F: -46
NCOO + 2 water (O) -> O=[N+]([O-])COO + 3 hydrogen ([H][H]): 456
O=[N+]([O-])C(Cl)OO + hydrogen chloride (Cl) -> O=[N+]([O-])COO + chlorine (ClCl): 95